**Conformers (computed, gas phase, atoms numbered as in the SMILES, hydrogens last, ±0.4 kJ/mol)**

**COCC(=O)CCC(=O)S**

{"conformer": "1", "shape": "C1-O2-C3-C4 -75°; O2-C3-C4-O5 152°; C3-C4-C6-C7 169°; C4-C6-C7-C8 -67°; C6-C7-C8-O9 -13°", "relative_energy_kj_per_mol": 0.0}
{"conformer": "2", "shape": "C1-O2-C3-C4 75°; O2-C3-C4-O5 -3°; C3-C4-C6-C7 142°; C4-C6-C7-C8 -66°; C6-C7-C8-O9 8°", "relative_energy_kj_per_mol": 2.9}
{"conformer": "3", "shape": "C1-O2-C3-C4 -75°; O2-C3-C4-O5 147°; C3-C4-C6-C7 -150°; C4-C6-C7-C8 66°; C6-C7-C8-O9 -1°", "relative_energy_kj_per_mol": 3.4}
{"conformer": "4", "shape": "C1-O2-C3-C4 177°; O2-C3-C4-O5 159°; C3-C4-C6-C7 -165°; C4-C6-C7-C8 68°; C6-C7-C8-O9 7°", "relative_energy_kj_per_mol": 4.0}
{"conformer": "5", "shape": "C1-O2-C3-C4 72°; O2-C3-C4-O5 5°; C3-C4-C6-C7 -146°; C4-C6-C7-C8 68°; C6-C7-C8-O9 -1°", "relative_energy_kj_per_mol": 5.1}

**CC(=O)NC[C@H](C)OC(=O)CB(O)O**

{"conformer": "1", "shape": "C1-C2-N4-C5 -177°; C2-N4-C5-C6 85°; N4-C5-C6-C7 -177°; C5-C6-O8-C9 -155°; C6-O8-C9-O10 -1°; hydrogen bond O13-H···O10 1.94 Å", "relative_energy_kj_per_mol": 0.0}
{"conformer": "2", "shape": "C1-C2-N4-C5 -179°; C2-N4-C5-C6 -99°; N4-C5-C6-C7 57°; C5-C6-O8-C9 -80°; C6-O8-C9-O10 1°; hydrogen bond O14-H···O10 1.96 Å", "relative_energy_kj_per_mol": 1.6}
{"conformer": "3", "shape": "C1-C2-N4-C5 -178°; C2-N4-C5-C6 126°; N4-C5-C6-C7 179°; C5-C6-O8-C9 -145°; C6-O8-C9-O10 -6°; hydrogen bond N4-H···O13 2.22 Å", "relative_energy_kj_per_mol": 10.5}

**ON[C@H]1CCC[C@H]1/N=C/[C@@H]1CCOC1**

{"conformer": "1", "shape": "H15-O1-N2-C3 -126°; O1-N2-C3-C4 -173°; C6-C7-N8-C9 -132°; N8-C9-C10-C11 -123°", "relative_energy_kj_per_mol": 0.0}
{"conformer": "2", "shape": "H15-O1-N2-C3 -126°; O1-N2-C3-C4 -173°; C6-C7-N8-C9 -128°; N8-C9-C10-C11 -120°", "relative_energy_kj_per_mol": 0.1}
{"conformer": "3", "shape": "H15-O1-N2-C3 -125°; O1-N2-C3-C4 -173°; C6-C7-N8-C9 -127°; N8-C9-C10-C11 -4°", "relative_energy_kj_per_mol": 0.2}
{"conformer": "4", "shape": "H15-O1-N2-C3 77°; O1-N2-C3-C4 169°; C6-C7-N8-C9 -112°; N8-C9-C10-C11 -8°; hydrogen bond O1-H···N8 2.05 Å", "relative_energy_kj_per_mol": 5.8}

**ON[C@H]1CCC[C@H]1/N=C\[C@H]1CCOC1**

{"conformer": "1", "shape": "H15-O1-N2-C3 -125°; O1-N2-C3-C4 -174°; C6-C7-N8-C9 -138°; N8-C9-C10-C11 121°", "relative_energy_kj_per_mol": 0.0}
{"conformer": "2", "shape": "H15-O1-N2-C3 -124°; O1-N2-C3-C4 -174°; C6-C7-N8-C9 -135°; N8-C9-C10-C11 122°", "relative_energy_kj_per_mol": 1.2}
{"conformer": "3", "shape": "H15-O1-N2-C3 -127°; O1-N2-C3-C4 81°; C6-C7-N8-C9 -83°; N8-C9-C10-C11 118°", "relative_energy_kj_per_mol": 6.6}
{"conformer": "4", "shape": "H15-O1-N2-C3 127°; O1-N2-C3-C4 59°; C6-C7-N8-C9 -147°; N8-C9-C10-C11 129°", "relative_energy_kj_per_mol": 10.9}
{"conformer": "5", "shape": "H15-O1-N2-C3 127°; O1-N2-C3-C4 58°; C6-C7-N8-C9 -128°; N8-C9-C10-C11 153°", "relative_energy_kj_per_mol": 11.2}

**ON[C@H]1CCC[C@H]1/N=C\[C@@H]1CCOC1**

{"conformer": "1", "shape": "H15-O1-N2-C3 -123°; O1-N2-C3-C4 -176°; C6-C7-N8-C9 -138°; N8-C9-C10-C11 -128°", "relative_energy_kj_per_mol": 0.0}
{"conformer": "2", "shape": "H15-O1-N2-C3 -126°; O1-N2-C3-C4 -176°; C6-C7-N8-C9 -109°; N8-C9-C10-C11 -82°", "relative_energy_kj_per_mol": 1.1}
{"conformer": "3", "shape": "H15-O1-N2-C3 74°; O1-N2-C3-C4 167°; C6-C7-N8-C9 -91°; N8-C9-C10-C11 -113°; hydrogen bond O1-H···N8 2.01 Å", "relative_energy_kj_per_mol": 6.0}
{"conformer": "4", "shape": "H15-O1-N2-C3 125°; O1-N2-C3-C4 58°; C6-C7-N8-C9 -143°; N8-C9-C10-C11 -122°", "relative_energy_kj_per_mol": 9.9}

**NCCC(CN)CN**

{"conformer": "1", "shape": "H9-N1-C2-C3 73°; N1-C2-C3-C4 -59°; C2-C3-C4-C5 -57°; C3-C4-C5-N6 -51°; C4-C5-N6-H18 -179°; hydrogen bond N6-H···N8 2.27 Å", "relative_energy_kj_per_mol": 0.0}
{"conformer": "2", "shape": "H9-N1-C2-C3 70°; N1-C2-C3-C4 -60°; C2-C3-C4-C5 -54°; C3-C4-C5-N6 -61°; C4-C5-N6-H18 64°; hydrogen bond N8-H···N6 2.27 Å", "relative_energy_kj_per_mol": 2.8}
{"conformer": "3", "shape": "H9-N1-C2-C3 66°; N1-C2-C3-C4 -59°; C2-C3-C4-C5 178°; C3-C4-C5-N6 -161°; C4-C5-N6-H18 -69°; hydrogen bond N6-H···N8 2.24 Å", "relative_energy_kj_per_mol": 3.2}
{"conformer": "4", "shape": "H9-N1-C2-C3 -180°; N1-C2-C3-C4 -55°; C2-C3-C4-C5 -180°; C3-C4-C5-N6 -65°; C4-C5-N6-H18 -68°", "relative_energy_kj_per_mol": 3.4}
{"conformer": "5", "shape": "H9-N1-C2-C3 64°; N1-C2-C3-C4 55°; C2-C3-C4-C5 53°; C3-C4-C5-N6 56°; C4-C5-N6-H18 -172°", "relative_energy_kj_per_mol": 3.6}